## Calculated conformers (gas phase, atoms numbered as in the SMILES, hydrogens last, from a machine-learned potential, ±0.1 kcal/mol)

### C[C@@H](O)[C@H](O)CN(C)C

conformer: shape | relative energy (kcal/mol)
- 1: C1-C2-O3-H14 75°; C1-C2-C4-O5 -67°; C2-C4-O5-H16 -149°; C2-C4-C6-N7 164°; C4-C6-N7-C8 75°; hydrogen bond O3-H···O5 2.24 Å; hydrogen bond O5-H···N7 2.07 Å | 0.00
- 2: C1-C2-O3-H14 169°; C1-C2-C4-O5 -173°; C2-C4-O5-H16 -151°; C2-C4-C6-N7 165°; C4-C6-N7-C8 76°; hydrogen bond O3-H···O5 2.18 Å; hydrogen bond O5-H···N7 2.08 Å | 0.31
- 3: C1-C2-O3-H14 177°; C1-C2-C4-O5 -69°; C2-C4-O5-H16 -27°; C2-C4-C6-N7 55°; C4-C6-N7-C8 -149°; hydrogen bond O3-H···N7 1.95 Å; hydrogen bond O5-H···O3 2.12 Å | 0.85
- 4: C1-C2-O3-H14 71°; C1-C2-C4-O5 64°; C2-C4-O5-H16 65°; C2-C4-C6-N7 -56°; C4-C6-N7-C8 162°; hydrogen bond O3-H···N7 2.00 Å | 2.93

### C/N=C(\CCC(C)=O)OC

- 1: N2-C3-C4-C5 -127°; C3-C4-C5-C6 68°; C4-C5-C6-C7 -166°; N2-C3-O9-C10 0° | 0.00
- 2: N2-C3-C4-C5 163°; C3-C4-C5-C6 -62°; C4-C5-C6-C7 161°; N2-C3-O9-C10 -2° | 0.03
- 3: N2-C3-C4-C5 97°; C3-C4-C5-C6 -180°; C4-C5-C6-C7 -178°; N2-C3-O9-C10 -1° | 0.68
- 4: N2-C3-C4-C5 99°; C3-C4-C5-C6 177°; C4-C5-C6-C7 176°; N2-C3-O9-C10 0° | 0.70

### Cc1ccc(-c2cc(CO)[nH]n2)cc1

- 1: C4-C5-C6-C7 0°; C7-C8-C9-O10 -138°; C8-C9-O10-H23 62° | 0.00
- 2: C4-C5-C6-C7 6°; C7-C8-C9-O10 -164°; C8-C9-O10-H23 -170° | 0.66
- 3: C4-C5-C6-C7 -2°; C7-C8-C9-O10 180°; C8-C9-O10-H23 -179° | 0.71
- 4: C4-C5-C6-C7 -177°; C7-C8-C9-O10 42°; C8-C9-O10-H23 49° | 1.60

### O=C1C[C@@H](C(F)(F)F)CCN1F

- 1: C3-C4-C5-F6 62° | 0.00
- 2: C3-C4-C5-F6 -61° | 3.29
- 3: C3-C4-C5-F6 -179° | 5.22

### CP(C)C[C@@H](Br)c1ccc(C(F)(F)F)cc1

- 1: C1-P2-C4-C5 90°; P2-C4-C5-Br6 173°; C4-C5-C7-C8 -66°; C9-C10-C11-F12 -148° | 0.00
- 2: C1-P2-C4-C5 -74°; P2-C4-C5-Br6 176°; C4-C5-C7-C8 125°; C9-C10-C11-F12 -145° | 1.14
- 3: C1-P2-C4-C5 158°; P2-C4-C5-Br6 65°; C4-C5-C7-C8 120°; C9-C10-C11-F12 -132° | 1.67
- 4: C1-P2-C4-C5 -39°; P2-C4-C5-Br6 170°; C4-C5-C7-C8 127°; C9-C10-C11-F12 153° | 1.75
- 5: C1-P2-C4-C5 162°; P2-C4-C5-Br6 57°; C4-C5-C7-C8 122°; C9-C10-C11-F12 35° | 2.11

### CC(C)[C@@H]1CCC=C[C@@H]1C(=O)O

- 1: C1-C2-C4-C5 -66°; C8-C9-C10-O11 -101°; C9-C10-O12-H28 -176° | 0.00
- 2: C1-C2-C4-C5 -179°; C8-C9-C10-O11 115°; C9-C10-O12-H28 179° | 0.93
- 3: C1-C2-C4-C5 -178°; C8-C9-C10-O11 -58°; C9-C10-O12-H28 -179° | 1.94
- 4: C1-C2-C4-C5 -175°; C8-C9-C10-O11 -3°; C9-C10-O12-H28 -179° | 2.21
- 5: C1-C2-C4-C5 73°; C8-C9-C10-O11 -11°; C9-C10-O12-H28 180° | 2.84